**Calculated vibrations of CP(C)CCS, C4H11PS (isolated molecules, harmonic)**

Vibrational wavenumbers, cm⁻¹: 43, 108, 172, 190, 208, 217, 247, 275, 316, 410, 638, 680, 703, 732, 775, 815, 845, 887, 943, 966, 1005, 1038, 1140, 1211, 1304, 1316, 1321, 1332, 1449, 1467, 1470, 1477, 1481, 1490, 2696, 3007, 3022, 3025, 3058, 3082, 3108, 3112, 3113, 3126, 3129
Zero-point energy: 88.8 kcal/mol
Entropy at 298.15 K (vibrations below 60 cm^-1 counted as 60): 391.7 J/(mol K)
Rotational constants (GHz): 4.269, 1.114, 1.055